**Calculated electron affinities of radicals (gas phase, 298.15 K, machine-learned potential, ±0.02 eV)**

radical	anion	electron affinity (eV)
COc1cnc(C[NH])o1	COc1cnc(C[NH-])o1	1.063
COc1cnc(N[O])o1	COc1cnc(N[O-])o1	1.252
COc1cnc([N]O)o1	COc1cnc([N-]O)o1	1.655
COc1cnc(Cn2ccnc2C(C)(C)[C](Cl)C#N)c(CO)c1	COc1cnc(Cn2ccnc2C(C)(C)[C-](Cl)C#N)c(CO)c1	2.534
COC1=N[N]N=C1	COc1cn[n-]n1	2.917
COc1cnc(Cn2ccnc2C(C)(C)C(Cl)C#N)c(C[O])c1	COc1cnc(Cn2ccnc2C(C)(C)C(Cl)C#N)c(C[O-])c1	3.264